Isomers (calculated, gas phase, 298.15 K)

**C8H10O4S (±2 kJ/mol)**

| isomer | relative enthalpy (kJ/mol) |
| --- | --- |
| O=S(=O)(O)OCCc1ccccc1 | 0 |
| COc1ccc(CS(=O)(=O)O)cc1 | 35 |
| CS(=O)(=O)OCOc1ccccc1 | 55 |
| O=S(=O)(OCCO)c1ccccc1 | 60 |
| COS(=O)(=O)c1cccc(CO)c1 | 70 |
| CS(=O)(=O)Oc1ccc(C2CC2)o1 | 186 |
| CS(=O)(=O)/C=C/OCc1ccco1 | 203 |
| C#C[C@@H](C=C)OC(=O)CS(C)(=O)=O | 266 |

**C13H24 (±1 kJ/mol)**

| isomer | relative enthalpy (kJ/mol) |
| --- | --- |
| CC(C)(C)[C@@H]1CC[C@@H]2CCCC[C@H]21 | 0 |
| CC(C)(C)[C@@H]1CC[C@H]2CCCC[C@H]21 | 0 |
| CC(C)(C)[C@@H]1CC[C@@H]2CCCC[C@@H]21 | 12 |
| CC(C)(C)[C@@H]1CC[C@H]2CCCC[C@@H]21 | 18 |